# Calculated geometry and vibrations (isolated molecules, Å, at the energy minimum)

## CCOc1ccccc1C(=O)Nc1ccccc1, C15H15NO2

33
CCOc1ccccc1C(=O)Nc1ccccc1 C15H15NO2
C -2.34 -2.02 1.55
C -1.44 -2.63 0.50
O -0.59 -1.58 0.02
C 0.32 -1.87 -0.95
C 0.45 -3.15 -1.48
C 1.39 -3.40 -2.47
C 2.22 -2.39 -2.93
C 2.09 -1.12 -2.39
C 1.16 -0.83 -1.40
C 1.17 0.61 -0.93
O 1.95 1.41 -1.42
N 0.27 0.93 0.04
C 0.07 2.18 0.66
C 0.79 3.33 0.36
C 0.51 4.51 1.04
C -0.48 4.56 2.01
C -1.20 3.41 2.31
C -0.93 2.23 1.64
H -2.93 -1.21 1.12
H -3.01 -2.78 1.94
H -1.75 -1.62 2.37
H -2.03 -3.02 -0.34
H -0.83 -3.43 0.91
H -0.19 -3.95 -1.14
H 1.47 -4.40 -2.87
H 2.96 -2.59 -3.69
H 2.72 -0.31 -2.72
H -0.32 0.18 0.36
H 1.56 3.30 -0.40
H 1.08 5.40 0.80
H -0.69 5.49 2.53
H -1.97 3.43 3.07
H -1.49 1.33 1.88

Frequencies (harmonic, cm-1): 20, 37, 53, 63, 75, 110, 149, 149, 227, 239, 263, 274, 281, 354, 373, 397, 414, 444, 514, 517, 542, 587, 622, 628, 667, 680, 702, 710, 767, 768, 792, 814, 842, 847, 848, 877, 904, 921, 950, 979, 984, 1005, 1009, 1015, 1050, 1072, 1082, 1103, 1122, 1146, 1159, 1172, 1181, 1190, 1198, 1255, 1263, 1286, 1312, 1318, 1323, 1354, 1356, 1404, 1433, 1478, 1488, 1496, 1510, 1518, 1534, 1537, 1599, 1626, 1650, 1652, 1654, 1731, 3030, 3050, 3077, 3134, 3134, 3164, 3185, 3189, 3194, 3206, 3209, 3219, 3228, 3260, 3576
Zero-point energy: 169.4 kcal/mol
Entropy at 298.15 K (vibrations below 60 cm^-1 counted as 60): 532.7 J/(mol K)
Rotational constants (GHz): 0.728, 0.258, 0.191

## CCOc1ccccc1[C@@H](C(F)F)[C@]1(F)CC[C@@H](C(F)F)CC1, C17H21F5O

44
CCOc1ccccc1[C@@H](C(F)F)[C@]1(F)CC[C@@H](C(F)F)CC1 C17H21F5O
C -2.05 3.92 1.55
C -2.29 2.48 1.93
O -1.93 1.67 0.80
C -2.06 0.32 1.03
C -3.32 -0.26 1.02
C -3.46 -1.62 1.22
C -2.34 -2.41 1.43
C -1.07 -1.83 1.44
C -0.91 -0.45 1.25
C 0.44 0.23 1.23
C 1.25 0.00 2.49
F 1.49 -1.31 2.75
F 0.55 0.48 3.56
C 1.26 -0.00 -0.05
F 2.40 0.82 0.09
C 0.49 0.51 -1.27
C 1.30 0.39 -2.55
C 1.76 -1.05 -2.77
C 2.54 -1.21 -4.04
F 3.64 -0.40 -4.05
F 1.79 -0.85 -5.12
C 2.57 -1.53 -1.57
C 1.76 -1.42 -0.28
H -2.33 4.57 2.37
H -2.65 4.18 0.68
H -1.00 4.08 1.31
H -1.68 2.18 2.79
H -3.34 2.30 2.17
H -4.18 0.37 0.83
H -4.45 -2.07 1.20
H -2.44 -3.47 1.59
H -0.21 -2.44 1.63
H 0.26 1.30 1.23
H 2.21 0.51 2.46
H -0.43 -0.08 -1.35
H 0.19 1.54 -1.08
H 2.18 1.04 -2.49
H 0.70 0.73 -3.39
H 0.87 -1.69 -2.88
H 2.89 -2.23 -4.21
H 2.88 -2.57 -1.71
H 3.47 -0.93 -1.49
H 0.89 -2.08 -0.33
H 2.36 -1.74 0.57

Frequencies (harmonic, cm-1): 19, 34, 36, 40, 62, 66, 77, 80, 108, 119, 150, 166, 186, 204, 209, 227, 249, 257, 273, 292, 324, 330, 349, 400, 404, 418, 462, 488, 492, 509, 538, 556, 563, 590, 612, 680, 710, 743, 760, 781, 790, 794, 822, 825, 830, 848, 890, 931, 937, 949, 965, 974, 996, 1002, 1009, 1011, 1050, 1063, 1078, 1084, 1100, 1106, 1117, 1144, 1147, 1166, 1170, 1174, 1177, 1186, 1188, 1199, 1218, 1266, 1271, 1279, 1299, 1306, 1312, 1313, 1329, 1347, 1361, 1368, 1386, 1389, 1396, 1402, 1412, 1418, 1424, 1430, 1432, 1434, 1478, 1488, 1492, 1493, 1496, 1508, 1513, 1529, 1536, 1627, 1651, 3018, 3018, 3042, 3044, 3050, 3057, 3060, 3062, 3073, 3084, 3096, 3100, 3114, 3119, 3130, 3132, 3136, 3185, 3196, 3207, 3225
Zero-point energy: 225.9 kcal/mol
Entropy at 298.15 K (vibrations below 60 cm^-1 counted as 60): 652.4 J/(mol K)
Rotational constants (GHz): 0.364, 0.149, 0.144

## CCOc1ccccc1C(C)(C)C, C12H18O

31
CCOc1ccccc1C(C)(C)C C12H18O
C -2.42 2.83 -0.24
C -2.36 1.46 0.38
O -1.09 0.90 0.07
C -0.80 -0.35 0.53
C -1.71 -1.08 1.29
C -1.39 -2.35 1.75
C -0.15 -2.89 1.44
C 0.75 -2.15 0.68
C 0.47 -0.88 0.20
C 1.48 -0.09 -0.63
C 2.77 -0.89 -0.84
C 1.86 1.21 0.08
C 0.91 0.22 -2.02
H -2.30 2.76 -1.32
H -1.63 3.46 0.15
H -3.38 3.29 -0.03
H -2.48 1.52 1.47
H -3.15 0.82 -0.02
H -2.68 -0.67 1.53
H -2.10 -2.91 2.33
H 0.12 -3.88 1.78
H 1.71 -2.60 0.45
H 2.59 -1.82 -1.37
H 3.27 -1.11 0.11
H 3.46 -0.29 -1.44
H 2.30 0.99 1.06
H 2.61 1.75 -0.51
H 1.00 1.86 0.22
H 1.66 0.75 -2.61
H 0.02 0.83 -1.96
H 0.66 -0.71 -2.54

Frequencies (harmonic, cm-1): 48, 85, 96, 127, 137, 201, 237, 249, 259, 268, 284, 339, 341, 358, 367, 401, 402, 504, 526, 539, 579, 616, 705, 757, 765, 815, 838, 862, 867, 947, 949, 952, 953, 963, 988, 1045, 1058, 1080, 1088, 1117, 1149, 1166, 1184, 1189, 1241, 1244, 1274, 1300, 1312, 1324, 1328, 1394, 1396, 1404, 1425, 1434, 1482, 1484, 1494, 1498, 1500, 1506, 1510, 1517, 1525, 1534, 1540, 1630, 1648, 3014, 3029, 3030, 3034, 3051, 3058, 3097, 3098, 3108, 3110, 3132, 3137, 3150, 3152, 3186, 3202, 3222, 3226
Zero-point energy: 172.1 kcal/mol
Entropy at 298.15 K (vibrations below 60 cm^-1 counted as 60): 473.6 J/(mol K)
Rotational constants (GHz): 0.922, 0.751, 0.458

## CCOc1ccccc1C(C)=O, C10H12O2

24
CCOc1ccccc1C(C)=O C10H12O2
C -0.10 -0.03 -3.32
C 0.61 0.48 -2.08
O -0.10 -0.03 -0.96
C 0.32 0.32 0.28
C 1.42 1.15 0.49
C 1.80 1.50 1.78
C 1.08 1.04 2.88
C -0.02 0.22 2.66
C -0.41 -0.17 1.38
C -1.60 -1.08 1.29
C -1.82 -1.93 0.07
O -2.36 -1.15 2.23
H -1.13 0.32 -3.33
H 0.40 0.33 -4.21
H -0.10 -1.12 -3.33
H 1.64 0.14 -2.05
H 0.60 1.57 -2.05
H 1.99 1.54 -0.34
H 2.65 2.15 1.93
H 1.37 1.31 3.88
H -0.60 -0.16 3.49
H -2.20 -1.32 -0.75
H -2.55 -2.69 0.33
H -0.89 -2.39 -0.27

Frequencies (harmonic, cm-1): 36, 66, 103, 130, 143, 209, 245, 251, 264, 324, 360, 392, 428, 524, 543, 595, 606, 619, 726, 749, 770, 824, 839, 872, 948, 974, 983, 1002, 1049, 1068, 1083, 1093, 1141, 1159, 1181, 1189, 1265, 1280, 1312, 1324, 1328, 1398, 1405, 1433, 1466, 1480, 1489, 1495, 1510, 1519, 1536, 1628, 1646, 1733, 3020, 3053, 3058, 3066, 3135, 3136, 3139, 3163, 3188, 3202, 3214, 3227
Zero-point energy: 124.8 kcal/mol
Entropy at 298.15 K (vibrations below 60 cm^-1 counted as 60): 444.9 J/(mol K)
Rotational constants (GHz): 1.154, 0.837, 0.496

## CCOc1ccccc1[C@@H](C)[C@@]1(C(C)=O)CCN[C@@H](Cl)CC1, C18H26ClNO2

48
CCOc1ccccc1[C@@H](C)[C@@]1(C(C)=O)CCN[C@@H](Cl)CC1 C18H26ClNO2
C 0.14 3.62 1.82
C -1.04 2.68 1.81
O -0.52 1.36 1.77
C -1.39 0.34 1.55
C -2.78 0.49 1.67
C -3.62 -0.60 1.47
C -3.08 -1.85 1.18
C -1.70 -1.99 1.06
C -0.83 -0.91 1.21
C 0.66 -1.06 1.01
C 1.17 -2.40 1.54
C 1.09 -0.81 -0.48
C 2.57 -1.21 -0.59
C 3.59 -0.40 0.19
O 2.95 -2.13 -1.28
C 0.27 -1.66 -1.47
C -0.97 -1.01 -2.07
N -0.65 -0.23 -3.26
C -0.05 1.02 -3.12
Cl -1.24 2.32 -2.40
C 1.20 1.05 -2.27
C 0.97 0.68 -0.80
H -0.21 4.65 1.87
H 0.78 3.42 2.68
H 0.73 3.50 0.91
H -1.66 2.85 0.93
H -1.65 2.81 2.70
H -3.20 1.45 1.91
H -4.68 -0.47 1.56
H -3.73 -2.70 1.05
H -1.30 -2.96 0.84
H 1.13 -0.27 1.61
H 0.76 -2.60 2.53
H 0.89 -3.23 0.88
H 2.25 -2.41 1.61
H 4.45 -1.03 0.39
H 3.19 0.00 1.12
H 3.91 0.44 -0.42
H 0.91 -1.97 -2.29
H -0.03 -2.59 -0.98
H -1.52 -0.40 -1.33
H -1.65 -1.79 -2.39
H -1.43 -0.19 -3.90
H 0.13 1.45 -4.10
H 1.60 2.06 -2.33
H 1.93 0.38 -2.74
H 1.68 1.24 -0.17
H -0.01 1.04 -0.50

Frequencies (harmonic, cm-1): 24, 42, 45, 59, 71, 95, 105, 114, 126, 140, 166, 179, 184, 208, 232, 255, 257, 268, 278, 289, 302, 334, 345, 355, 366, 383, 419, 448, 453, 465, 508, 516, 529, 561, 582, 609, 616, 633, 663, 685, 731, 762, 768, 774, 817, 822, 837, 855, 868, 886, 919, 947, 954, 973, 980, 990, 995, 1007, 1032, 1050, 1063, 1064, 1083, 1087, 1095, 1109, 1123, 1141, 1155, 1174, 1181, 1189, 1201, 1214, 1226, 1246, 1274, 1280, 1285, 1297, 1302, 1311, 1315, 1321, 1345, 1373, 1373, 1379, 1391, 1399, 1402, 1405, 1421, 1434, 1444, 1475, 1478, 1487, 1489, 1492, 1493, 1498, 1507, 1507, 1508, 1516, 1523, 1525, 1538, 1632, 1648, 1755, 3016, 3028, 3033, 3041, 3046, 3050, 3063, 3069, 3074, 3076, 3096, 3100, 3113, 3118, 3122, 3123, 3132, 3135, 3137, 3142, 3159, 3184, 3194, 3207, 3221, 3577
Zero-point energy: 260.6 kcal/mol
Entropy at 298.15 K (vibrations below 60 cm^-1 counted as 60): 644.5 J/(mol K)
Rotational constants (GHz): 0.287, 0.252, 0.214